**Enthalpies of isomers, computed (isolated molecules, 298.15 K, from a machine-learned potential, ±0.008 eV)**

C5H12OSi

isomer             enthalpy above the lowest of these (eV)
C[Si](C)(C)/C=C/O  0.000
C[Si](C)(C)/C=C\O  0.079

C6H8O3

isomer                enthalpy above the lowest of these (eV)
CC(=O)/C=C(\O)C(C)=O  0.000
CC(=O)/C=C(/O)C(C)=O  0.407